Distorted molecules: calculated positions (Å) and forces (eV/Å, ±0.009); atoms in the order of the SMILES, hydrogens last

O[C@@H](CCF)c1ccc(C(F)(F)F)cc1:

Energy above the relaxed shape: 5.207 eV

atom x y z Fx Fy Fz
O1 -1.653 -1.020 -1.948 0.665 0.544 -0.895
C2 -0.686 -1.252 -0.973 3.527 0.155 -1.737
C3 0.685 -1.740 -1.713 -4.783 7.517 -1.784
C4 0.369 -2.672 -2.712 11.829 -6.591 5.452
F5 0.241 -3.998 -1.912 -0.576 1.446 -1.001
C6 -0.272 -0.068 -0.138 -0.150 -8.827 3.719
C7 0.112 -0.437 1.252 -1.565 -2.806 -2.463
C8 0.224 0.532 2.112 2.539 1.424 7.475
C9 0.169 1.901 1.821 -0.125 -0.745 0.580
C10 0.480 2.998 2.796 2.515 -3.590 -0.888
F11 -0.088 4.079 2.528 -0.794 3.589 -1.211
F12 1.906 3.135 2.757 -2.303 0.319 0.696
F13 0.073 2.661 3.990 0.594 -0.473 1.623
C14 -0.230 2.112 0.586 -0.165 5.232 -5.157
C15 -0.455 1.135 -0.439 0.873 5.164 3.863
H16 -2.394 -0.766 -1.432 -1.337 0.370 0.159
H17 -1.009 -2.100 -0.474 -0.447 -1.349 1.983
H18 0.816 -0.667 -2.406 0.277 -2.672 1.766
H19 1.430 -1.777 -1.009 1.998 -0.869 1.049
H20 1.395 -2.998 -3.199 -2.282 0.975 0.003
H21 -0.357 -2.664 -3.264 -7.851 0.795 -5.727
H22 0.028 -1.487 1.691 0.416 1.374 -1.292
H23 0.527 0.319 3.307 -1.002 0.177 -3.346
H24 -0.246 3.240 0.103 -0.182 -2.689 1.694
H25 -0.773 1.453 -1.303 -1.669 1.529 -4.560

Bond to hydrogen, length, relaxed length, force on H away from its neighbour:
O1–H16 0.938 0.960 1.244
C2–H17 1.036 1.093 2.200
C3–H18 1.284 1.093 -3.158
C3–H19 1.026 1.092 2.203
C4–H20 1.182 1.089 -2.252
C4–H21 0.912 1.087 9.723
C7–H22 1.141 1.083 -1.792
C8–H23 1.251 1.080 -3.469
C14–H24 1.227 1.081 -3.136
C15–H25 0.974 1.081 5.089

CC(=O)O[C@@H](CC(F)(F)F)C(N)=O:

Energy above the relaxed shape: 0.284 eV

atom x y z Fx Fy Fz
C1 0.189 -2.951 0.010 -2.083 -1.176 0.752
C2 -0.227 -1.642 0.559 -0.114 1.220 0.658
O3 -0.662 -1.417 1.678 0.384 -0.345 -1.166
O4 -0.039 -0.659 -0.369 -0.166 -1.143 0.353
C5 -0.226 0.666 0.069 0.860 1.531 -0.264
C6 0.752 1.549 -0.754 0.277 -0.475 1.612
C7 2.208 1.377 -0.282 -1.154 1.033 0.577
F8 2.671 0.147 -0.466 0.077 -0.120 0.466
F9 2.992 2.199 -0.964 0.365 0.214 -0.146
F10 2.347 1.736 1.053 -0.107 -0.824 -1.399
C11 -1.671 1.137 -0.199 1.218 0.324 -0.275
N12 -2.555 0.522 0.595 -0.707 0.561 -0.614
O13 -1.889 1.990 -1.050 -0.428 -0.672 0.631
H14 -0.349 -3.107 -0.937 0.176 -0.051 0.366
H15 1.222 -2.973 -0.207 1.122 -0.036 -0.022
H16 -0.132 -3.717 0.774 0.637 0.648 -1.047
H17 0.030 0.740 1.142 -0.297 -0.036 -0.442
H18 0.712 1.330 -1.799 -0.096 -0.306 -0.583
H19 0.467 2.590 -0.633 0.132 0.021 0.106
H20 -3.519 0.705 0.452 -0.658 0.198 -0.085
H21 -2.300 -0.121 1.299 0.563 -0.567 0.521

Bond to hydrogen, length, relaxed length, force on H away from its neighbour:
C1–H14 1.100 1.088 -0.394
C1–H15 1.056 1.088 1.103
C1–H16 1.128 1.084 -1.330
C5–H17 1.106 1.090 -0.500
C6–H18 1.068 1.087 0.637
C6–H19 1.086 1.088 -0.003
N12–H20 0.992 1.003 0.688
N12–H21 0.987 1.005 0.886

C=CC[C@@H](N=O)[N+](=O)[O-]:

Energy above the relaxed shape: 0.296 eV

atom x y z Fx Fy Fz
C1 -1.083 1.754 1.064 0.225 -0.070 -0.025
C2 -0.913 1.111 -0.089 -1.265 0.039 -0.362
C3 0.319 0.512 -0.596 3.641 1.235 3.315
C4 0.365 -0.974 -0.547 -0.575 -0.682 -0.474
N5 1.695 -1.522 -0.992 -0.023 0.100 -0.090
O6 1.876 -1.304 -2.160 0.019 0.006 0.073
N7 0.148 -1.511 0.828 -0.027 0.124 0.023
O8 -0.780 -2.290 0.979 0.017 0.006 -0.010
O9 0.921 -1.136 1.691 0.014 0.012 -0.006
H10 -2.049 2.139 1.355 0.010 -0.012 -0.043
H11 -0.256 1.906 1.746 0.013 -0.012 -0.006
H12 -1.759 0.957 -0.750 -0.288 0.138 0.118
H13 1.203 0.865 0.133 -1.670 -0.662 -1.443
H14 0.642 0.850 -1.549 -0.107 0.142 -1.089
H15 -0.415 -1.389 -1.179 0.016 -0.366 0.021

Bond to hydrogen, length, relaxed length, force on H away from its neighbour:
C1–H10 1.080 1.080 -0.025
C1–H11 1.083 1.083 0.004
C2–H12 1.085 1.085 0.133
C3–H13 1.199 1.090 -2.304
C3–H14 1.061 1.091 0.990
C4–H15 1.086 1.086 0.116

O=[N+]([O-])C/C(O)=C\B(O)O:

Energy above the relaxed shape: 8.079 eV

atom x y z Fx Fy Fz
O1 0.264 -2.097 -2.764 0.716 -3.457 -5.467
N2 -0.262 -1.630 -1.859 0.432 3.288 5.935
O3 -1.327 -1.893 -1.271 1.143 0.324 -1.397
C4 0.846 -0.621 -1.173 -16.892 4.075 5.199
C5 0.408 -0.812 0.394 -0.215 10.758 -6.270
O6 0.748 -1.856 0.821 2.185 -9.406 6.792
C7 0.110 0.402 0.953 0.319 -7.430 5.944
B8 -0.585 1.555 0.528 -0.378 8.014 1.057
O9 -1.050 2.692 1.453 -0.558 -4.740 2.902
O10 -0.267 2.191 -0.655 7.581 -18.152 2.212
H11 0.466 0.381 -1.388 1.051 -0.290 -0.676
H12 1.643 -0.966 -1.290 12.209 -4.912 -2.578
H13 0.640 -2.013 1.880 0.090 0.972 -3.309
H14 0.015 -0.161 2.339 -0.099 2.240 -3.118
H15 -1.230 2.296 2.489 0.776 1.621 -4.580
H16 -0.604 2.878 -0.768 -8.360 17.094 -2.644

Bond to hydrogen, length, relaxed length, force on H away from its neighbour:
C4–H11 1.093 1.084 -0.498
C4–H12 0.876 1.085 13.382
O6–H13 1.076 0.961 -3.408
C7–H14 1.499 1.089 -3.718
O9–H15 1.124 0.956 -4.918
O10–H16 0.774 0.959 19.211

O=[N+]([O-])c1ccc([C@@H]2N[C@@H]2CO)cc1:

Energy above the relaxed shape: 3.361 eV

atom x y z Fx Fy Fz
O1 -2.574 0.413 4.089 0.101 1.035 -0.458
N2 -2.729 0.894 2.939 9.885 -5.649 4.503
O3 -3.687 1.179 2.482 -10.135 3.955 -4.359
C4 -1.550 0.702 2.004 -2.483 1.412 1.029
C5 -1.699 1.134 0.740 -3.933 1.176 -0.699
C6 -0.698 0.960 -0.139 0.672 1.836 -2.501
C7 0.485 0.477 0.300 4.574 -2.710 0.412
C8 1.752 0.207 -0.648 -4.543 4.050 3.109
N9 1.469 0.642 -2.030 0.438 1.529 -0.387
C10 1.611 -0.743 -1.641 10.486 0.204 -2.760
C11 0.682 -1.622 -2.034 -7.268 -6.581 1.414
O12 0.450 -1.849 -3.405 0.517 0.865 -0.179
C13 0.665 -0.059 1.612 -2.110 1.859 -1.764
C14 -0.446 0.132 2.429 3.949 -3.351 4.803
H15 -2.722 1.548 0.479 1.586 -0.358 0.066
H16 -0.723 1.432 -1.140 -0.155 -0.737 0.582
H17 2.644 0.602 -0.232 0.907 -0.589 0.355
H18 2.308 1.104 -2.442 -0.860 -1.033 0.377
H19 2.771 -1.121 -1.878 -2.829 0.501 0.207
H20 -0.302 -1.322 -1.520 0.846 -0.211 -0.826
H21 0.798 -2.716 -1.558 0.254 2.348 -1.051
H22 0.237 -0.988 -3.800 0.131 -0.393 0.177
H23 1.586 -0.483 1.930 0.392 -0.306 0.246
H24 -0.371 -0.293 3.527 -0.425 1.148 -2.296

Bond to hydrogen, length, relaxed length, force on H away from its neighbour:
C5–H15 1.134 1.079 -1.577
C6–H16 1.107 1.080 -0.837
C8–H17 1.061 1.083 0.683
N9–H18 1.043 1.012 -1.299
C10–H19 1.243 1.083 -2.832
C11–H20 1.150 1.092 -1.148
C11–H21 1.199 1.088 -2.536
O12–H22 0.971 0.961 -0.449
C13–H23 1.063 1.081 0.535
C14–H24 1.180 1.078 -2.577

C#CC[C@@H](c1ccccc1)c1ccco1:

Energy above the relaxed shape: 0.296 eV

atom x y z Fx Fy Fz
C1 -1.201 2.321 2.879 0.002 0.005 0.017
C2 -1.319 1.953 1.738 -0.002 0.009 0.011
C3 -1.412 1.504 0.352 0.020 0.004 -0.043
C4 -0.065 0.949 -0.159 0.113 0.115 0.027
C5 0.393 -0.257 0.627 -1.428 -0.784 -0.419
C6 1.620 -0.242 1.281 -0.227 -0.208 -0.023
C7 2.052 -1.345 2.011 0.050 0.008 0.016
C8 1.255 -2.479 2.093 -0.121 0.196 -0.154
C9 0.025 -2.505 1.443 -1.210 0.795 -1.009
C10 -0.479 -1.403 0.675 6.224 0.093 3.336
C11 -0.145 0.645 -1.619 0.007 0.037 0.044
C12 0.141 -0.445 -2.375 0.009 -0.043 -0.036
C13 -0.105 -0.069 -3.737 -0.002 0.016 0.023
C14 -0.522 1.217 -3.701 0.004 -0.013 0.007
O15 -0.554 1.674 -2.419 -0.002 -0.002 -0.024
H16 -1.107 2.642 3.887 -0.005 -0.006 -0.014
H17 -1.715 2.335 -0.285 0.000 -0.007 0.018
H18 -2.180 0.735 0.264 -0.009 0.001 0.000
H19 0.677 1.740 -0.020 -0.004 0.033 -0.029
H20 2.240 0.644 1.222 -0.044 -0.008 -0.017
H21 3.008 -1.314 2.515 -0.017 -0.005 -0.005
H22 1.588 -3.338 2.660 -0.052 0.009 -0.028
H23 -0.601 -3.383 1.503 0.064 -0.136 0.093
H24 -1.358 -1.433 0.208 -3.356 -0.124 -1.778
H25 0.492 -1.393 -2.009 -0.002 0.011 -0.002
H26 0.014 -0.677 -4.616 -0.005 -0.001 -0.005
H27 -0.822 1.920 -4.456 -0.005 0.005 -0.005

Bond to hydrogen, length, relaxed length, force on H away from its neighbour:
C1–H16 1.062 1.062 -0.016
C3–H17 1.090 1.090 -0.016
C3–H18 1.090 1.090 0.006
C4–H19 1.093 1.093 0.017
C6–H20 1.083 1.083 -0.031
C7–H21 1.081 1.081 -0.018
C8–H22 1.082 1.082 -0.038
C9–H23 1.080 1.080 0.079
C10–H24 0.996 1.082 3.800
C12–H25 1.075 1.075 -0.011
C13–H26 1.075 1.075 0.004
C14–H27 1.074 1.074 0.008

C=C(/C=C\c1ccco1)C(C)(C)C:

Energy above the relaxed shape: 11.263 eV

atom x y z Fx Fy Fz
C1 0.588 -0.760 -1.606 -0.224 -5.869 -9.435
C2 0.771 -0.415 -0.470 3.479 5.671 11.036
C3 0.721 -1.162 0.757 -1.667 -5.646 3.205
C4 -0.474 -1.907 1.172 0.307 4.837 -2.827
C5 -1.895 -1.548 0.704 10.493 4.657 -7.429
C6 -2.485 -0.802 -0.402 14.262 1.078 -1.450
C7 -3.681 -0.961 -0.325 -12.087 -2.654 4.421
C8 -3.971 -1.711 0.961 11.348 7.842 -9.198
O9 -2.741 -1.945 1.406 -8.200 -5.154 7.311
C10 1.322 1.186 0.037 12.134 -10.464 -12.834
C11 1.696 1.917 -1.525 3.880 -3.053 4.517
C12 0.326 1.692 0.543 -7.589 10.179 9.782
C13 2.652 0.976 0.663 2.397 1.820 3.936
H14 0.499 -1.897 -1.743 -0.515 1.677 -0.256
H15 0.992 -0.239 -2.451 -0.613 0.386 -0.451
H16 1.725 -1.568 1.372 -2.639 1.591 -1.928
H17 -0.715 -2.316 2.099 1.140 -1.242 1.647
H18 -1.896 -0.252 -1.216 -0.980 -1.095 1.538
H19 -4.345 -0.485 -0.972 -1.543 0.222 -0.691
H20 -4.725 -2.036 1.245 -11.691 -5.607 5.498
H21 2.523 1.331 -2.035 -0.774 0.524 0.874
H22 0.889 1.772 -2.099 -3.194 0.983 -1.949
H23 2.153 2.768 -1.074 -0.471 1.517 -0.873
H24 -0.439 1.930 -0.089 -2.364 0.173 -1.263
H25 0.068 1.314 1.550 -0.480 0.047 -0.539
H26 0.815 2.808 0.804 -1.683 -1.599 0.047
H27 2.632 0.378 1.679 -0.429 1.648 -1.452
H28 3.514 0.418 0.218 -1.255 0.682 -0.795
H29 3.096 2.145 0.922 -1.039 -3.153 -0.439

Bond to hydrogen, length, relaxed length, force on H away from its neighbour:
C1–H14 1.149 1.081 -1.590
C1–H15 1.072 1.081 0.312
C3–H16 1.245 1.084 -3.598
C4–H17 1.041 1.083 1.690
C6–H18 1.145 1.073 -2.123
C7–H19 1.042 1.075 1.514
C8–H20 0.869 1.074 14.041
C11–H21 1.135 1.090 -1.228
C11–H22 1.001 1.091 3.551
C11–H23 1.066 1.091 0.640
C12–H24 1.020 1.091 2.595
C12–H25 1.106 1.089 -0.395
C12–H26 1.246 1.091 -2.083
C13–H27 1.179 1.089 -2.080
C13–H28 1.119 1.091 -0.991
C13–H29 1.277 1.090 -3.337

OC/C=C/C(F)(F)F:

Energy above the relaxed shape: 6.560 eV

atom x y z Fx Fy Fz
O1 -0.569 0.632 -2.229 2.356 -2.372 5.294
C2 0.760 -0.326 -1.653 -3.201 9.626 5.131
C3 0.591 -0.302 0.021 -0.169 -0.600 -4.718
C4 -0.469 0.168 0.650 -2.086 3.992 -10.390
C5 -0.534 0.370 1.907 -2.539 -7.791 13.632
F6 -0.722 1.283 2.743 0.918 2.314 -0.804
F7 0.364 -0.713 2.693 -0.883 3.193 -2.179
F8 -1.892 -0.539 2.442 1.613 1.557 -1.807
H9 -0.382 0.612 -3.108 0.699 -0.003 -4.014
H10 0.584 -1.229 -1.877 -0.692 -6.520 -2.584
H11 1.610 0.306 -1.846 0.349 -0.634 -0.630
H12 1.329 -0.921 0.438 0.921 -0.293 1.090
H13 -1.335 0.906 -0.030 2.710 -2.469 1.977

Bond to hydrogen, length, relaxed length, force on H away from its neighbour:
O1–H9 0.899 0.957 4.071
C2–H10 0.947 1.095 6.958
C2–H11 1.077 1.096 0.016
C3–H12 1.050 1.082 1.253
C4–H13 1.326 1.080 -4.159